Relaxed molecules, calculated positions (Å). Atoms in the order of the SMILES, hydrogens last

atom x y z
C1 -0.307 -1.395 0.947
C2 -0.118 -0.017 1.555
C3 -0.034 1.092 0.538
C4 -0.143 0.923 -0.756
C5 -0.245 0.734 -2.045
S6 1.087 0.388 -3.153
H7 -0.367 -2.154 1.724
H8 0.522 -1.646 0.286
H9 -1.221 -1.436 0.356
H10 0.792 0.009 2.160
H11 -0.937 0.211 2.241
H12 0.124 2.097 0.917
H13 -1.204 0.782 -2.544
H14 2.053 0.411 -2.228

Bonds of each atom but hydrogen, with their lengths:
C1: C2 1.518, H7 1.088, H8 1.090, H9 1.089
C2: C1 1.518, C3 1.507, H10 1.093, H11 1.092
C3: C2 1.507, C4 1.310, H12 1.086
C4: C3 1.310, C5 1.307
C5: C4 1.307, S6 1.767, H13 1.082
S6: C5 1.767, H14 1.338

Double bonds: C3=C4, C4=C5

SMILES: CCC=C=CS


atom x y z
C1 0.306 1.231 -3.666
P2 -0.450 -0.155 -2.742
C3 -2.203 0.345 -2.889
N4 -0.176 0.481 -1.135
C5 0.380 -0.310 -0.302
C6 0.656 0.110 1.067
C7 1.210 -0.722 1.954
S8 1.589 -0.151 3.588
C9 0.503 -1.313 4.433
O10 0.993 1.192 3.741
H11 1.390 1.185 -3.578
H12 0.044 1.135 -4.720
H13 -0.048 2.189 -3.286
H14 -2.824 -0.303 -2.273
H15 -2.339 1.380 -2.575
H16 -2.517 0.232 -3.928
H17 0.673 -1.333 -0.570
H18 0.393 1.119 1.362
H19 1.515 -1.734 1.714
H20 -0.515 -1.132 4.099
H21 0.818 -2.330 4.210
H22 0.601 -1.115 5.497

Bonds of each atom but hydrogen, with their lengths:
C1: P2 1.829, H11 1.089, H12 1.090, H13 1.090
P2: C1 1.829, C3 1.829, N4 1.750
C3: P2 1.829, H14 1.089, H15 1.090, H16 1.091
N4: P2 1.750, C5 1.276
C5: N4 1.276, C6 1.458, H17 1.097
C6: C5 1.458, C7 1.336, H18 1.084
C7: C6 1.336, S8 1.772, H19 1.084
S8: C7 1.772, C9 1.801, O10 1.477
C9: S8 1.801, H20 1.087, H21 1.088, H22 1.087
O10: S8 1.477

Double bonds: N4=C5, C6=C7, S8=O10

SMILES: CP(C)/N=C/C=C/[S@](C)=O